Enthalpies of isomers (calculated, gas phase, 298.15 K)

**C9H10N2O2 (±2 kJ/mol)**

isomer	ΔH relative to the lowest isomer listed (kJ/mol)
CC(=O)Nc1cccnc1C(C)=O	0
CC(=O)Nc1ncccc1C(C)=O	8
CC(=O)Oc1ncc(C2CC2)cn1	127

**C6H11ClO2 (±0.8 kJ/mol)**

isomer	ΔH relative to the lowest isomer listed (kJ/mol)
C=C(C)C[C@@H](O)[C@@H](O)Cl	0
C=C(C)C[C@@H](O)[C@H](O)Cl	3

**C7H7F3 (±0.8 kJ/mol)**

isomer	ΔH relative to the lowest isomer listed (kJ/mol)
C#CC/C=C/CC(F)(F)F	0
C#CC/C=C\CC(F)(F)F	8

**C11H15N (±0.9 kJ/mol)**

isomer	ΔH relative to the lowest isomer listed (kJ/mol)
C=C[C@@H](C#N)C[C@H](C=C)C1CC1	0
C=C[C@@H](C#N)C[C@@H](C=C)C1CC1	2

**C5H9NO3Si (±1.9 kJ/mol)**

isomer	ΔH relative to the lowest isomer listed (kJ/mol)
N#CC[SiH2]OCCC(=O)O	0
COC(=O)[SiH2]OCCC#N	90
O=C(O)C[C@@H]1NC(=O)[C@H]1[SiH3]	118
CO[C@@H]1C(=O)NC(=O)[C@@H]1[SiH3]	122
O=C(O)C[C@@H]1C(=O)N[C@H]1[SiH3]	139
COC(=O)/C=N\C(=O)C[SiH3]	198
CC(=O)/C=N/OC(=O)C[SiH3]	302
CC(=O)CC(=O)O/N=C\[SiH3]	319
O=C1[C@H]([N+](=O)[O-])CC[C@@H]1[SiH3]	418
O=C(C[SiH3])O/N=C/[C@@H]1CO1	424

**C10H11NO6 (±3 kJ/mol)**

isomer	ΔH relative to the lowest isomer listed (kJ/mol)
O=C(O)CC(O)(O)Cc1ccc([N+](=O)[O-])cc1	0
O=C(O)CCC(O)(O)c1ccc([N+](=O)[O-])cc1	5
COC(=O)CC(O)(O)c1ccc([N+](=O)[O-])cc1	50

**C12H14O2 (±3 kJ/mol)**

isomer	ΔH relative to the lowest isomer listed (kJ/mol)
CCOC(=O)/C=C/Cc1ccccc1	0
OCC/C=C/C=C/C=C/c1ccco1	181
COC/C=C/C=C/C=C/c1ccco1	225

**C6H10ClNO3 (±2 kJ/mol)**

isomer	ΔH relative to the lowest isomer listed (kJ/mol)
O=CN(CCCl)CCC(=O)O	0
CC(=O)OCN(C=O)CCCl	27
COC(=O)CN(C=O)CCCl	55
COC(=O)CC(=N)OCCCl	84
CC(=O)O[C@@H]1CN(Cl)CCO1	184
COC(=O)[C@@H]1CN(Cl)CCO1	214